Computed reaction thermochemistry (isolated molecules, 298.15 K, from a machine-learned potential, ±0.8 kcal/mol)

reaction	type	heat of reaction (kcal/mol)	Gibbs energy of reaction (kcal/mol)	log10 K
CC(C)c1ccc2c(C(C)C)c[nH]c2c1 + methane (C) ⇌ ethane (CC) + CCc1c[nH]c2cc(C(C)C)ccc12	exchange of groups with methane	4.0	2.6	-1.9
C#Cc1cccc(C=CCSC)c1 + chlorine (ClCl) ⇌ C#Cc1ccc(Cl)c(C=CCSC)c1 + hydrogen chloride (Cl)	chlorination of the aromatic ring	-28.9	-28.2	20.7
OCCc1ccc(-c2cccs2)o1 ⇌ O=CCc1ccc(-c2cccs2)o1 + hydrogen ([H][H])	loss of hydrogen from the alcohol	19.1	9.9	-7.2
CSc1cc2cccc(C#N)c2[nH]1 + chlorine (ClCl) ⇌ CSc1cc2c(Cl)ccc(C#N)c2[nH]1 + hydrogen chloride (Cl)	chlorination of the aromatic ring	-29.8	-29.3	21.5
C=CCCC(C)C(C)C + bromine (BrBr) ⇌ CC(C)C(C)CCC(Br)CBr	addition of bromine to the C=C bond	-30.4	-18.4	13.5
COP(=O)(CC(O)CBr)OC + chlorine (ClCl) ⇌ COP(=O)(CC(O)CBr)OCCl + hydrogen chloride (Cl)	chlorination of a saturated carbon	-29.3	-27.9	20.4
CN(C)CC(C#N)CCO ⇌ CN(C)CC(C#N)CC=O + hydrogen ([H][H])	loss of hydrogen from the alcohol	19.0	9.6	-7.1
Cc1nnn(CC(CCCc2ccccc2)c2ccccc2)n1 + methane (C) ⇌ CCCC(Cn1nnc(C)n1)c1ccccc1 + toluene (Cc1ccccc1)	exchange of groups with methane	4.3	-0.1	0.1